## Computed bond strengths (gas phase, 298.15 K, machine-learned potential, ±1.9 kJ/mol)

### C#CCC(=O)O

bond: radicals formed, bond dissociation enthalpy (kJ/mol)
C-H: [C]#CCC(=O)O + [H], 560
C-C: [C]#C + [CH2]C(=O)O, 495
O-H: C#CCC([O])=O + [H], 459
C-O: C#CC[C]=O + [OH], 456
C-H: C#C[CH]C(=O)O + [H], 358
C-C: C#C[CH2] + O=[C]O, 330

### NCNC(=O)NCN

N-H: NC[N]C(=O)NCN + [H], 431
N-H: [NH]CNC(=O)NCN + [H], 430
C-N: [NH]CN + NCN[C]=O, 397
C-H: N[CH]NC(=O)NCN + [H], 396
C-N: [CH2]N + [NH]C(=O)NCN, 366
C-N: [NH2] + [CH2]NC(=O)NCN, 351

### OCC=NCCO

O-H: [O]CC=NCCO + [H], 454
O-H: [O]CCN=CCO + [H], 444
C-H: OC[C]=NCCO + [H], 416
C-O: [CH2]CN=CCO + [OH], 401
C-H: O[CH]CN=CCO + [H], 400
C-H: OC[CH]N=CCO + [H], 374
C-C: [CH2]O + [CH]=NCCO, 374
C-O: [OH] + [CH2]C=NCCO, 354
C-N: [N]=CCO + [CH2]CO, 336
C-H: O[CH]C=NCCO + [H], 331
C-C: [CH2]N=CCO + [CH2]O, 324

### C=CC=C(C=O)CN

C-C: [CH]=C + [CH]=C(C=O)CN, 489
C-H: [CH]=CC=C(C=O)CN + [H], 469
C-H: C=C[C]=C(C=O)CN + [H], 426
N-H: C=CC=C(C=O)C[NH] + [H], 421
C-C: C=CC=[C]C=O + [CH2]N, 406
C-C: C=CC=[C]CN + [CH]=O, 405
C-H: C=[C]C=C(C=O)CN + [H], 405
C-H: C=CC=C([C]=O)CN + [H], 380
C-H: C=CC=C([CH]N)C=O + [H], 298
C-N: [CH2]C(C=O)=CC=C + [NH2], 290

### O=C1CCC(C2CO2)N1

N-H: O=C1CCC(C2CO2)[N]1 + [H], 459
C-H: O=C1CCC(C2[CH]O2)N1 + [H], 435
C-H: O=C1CCC([C]2CO2)N1 + [H], 431
C-H: O=C1C[CH]C(C2CO2)N1 + [H], 412
C-H: O=C1[CH]CC(C2CO2)N1 + [H], 399
C-H: O=C1CC[C](C2CO2)N1 + [H], 380
C-C: O=C1CC[CH]N1 + [CH]1CO1, 379